Distorted molecules, calculated positions (Å), relaxed positions (Å), forces (meV/Å, ±9) and work on the way back, half of force times distance (meV). Atoms in the order of the SMILES, hydrogens last

# C=CCc1cc(OC(C)=O)no1

atom	x (Å)	y (Å)	z (Å)	x0 (Å)	y0 (Å)	z0 (Å)	Fx (meV/Å)	Fy (meV/Å)	Fz (meV/Å)	work (meV)
C1	1.405	-2.621	-2.555	1.405	-2.621	-2.555	4	-26	2	0
C2	0.345	-1.831	-2.401	0.345	-1.831	-2.401	-33	24	-14	0
C3	-0.797	-2.137	-1.481	-0.797	-2.137	-1.481	99	22	-7	0
C4	-0.930	-1.113	-0.407	-0.930	-1.113	-0.407	-677	-276	98	0
C5	-0.097	-0.157	0.068	-0.097	-0.157	0.068	1922	347	-738	0
C6	-0.755	0.499	1.076	-0.873	0.445	1.091	-6499	-3619	316	484
O7	-0.549	1.428	1.980	-0.549	1.428	1.980	1214	1284	434	0
C8	0.299	2.426	1.583	0.299	2.426	1.583	308	673	346	0
C9	0.496	3.391	2.709	0.496	3.391	2.709	24	30	-58	0
O10	0.783	2.494	0.491	0.783	2.494	0.491	-69	-96	127	0
N11	-2.055	-0.089	1.229	-2.055	-0.089	1.229	2998	1326	-419	0
O12	-2.096	-1.091	0.265	-2.096	-1.091	0.265	665	523	141	0
H13	1.495	-3.551	-2.009	1.495	-3.551	-2.009	2	4	0	0
H14	2.204	-2.361	-3.233	2.204	-2.361	-3.233	11	4	-8	0
H15	0.281	-0.901	-2.954	0.281	-0.901	-2.954	5	-16	7	0
H16	-0.661	-3.121	-1.028	-0.661	-3.121	-1.028	5	-8	-3	0
H17	-1.737	-2.167	-2.035	-1.737	-2.167	-2.035	-5	8	2	0
H18	0.892	0.094	-0.263	0.892	0.094	-0.263	43	-224	-253	0
H19	1.261	4.107	2.434	1.261	4.107	2.434	-2	16	16	0
H20	-0.442	3.905	2.903	-0.442	3.905	2.903	-19	7	11	0
H21	0.775	2.856	3.613	0.775	2.856	3.613	5	-4	3	0

Sum of the work: 484 meV. Energy above the relaxed shape: 523 meV

# C=C/C=C(\C(=O)c1ccc(C#N)cc1)C1CC1

atom	x (Å)	y (Å)	z (Å)	x0 (Å)	y0 (Å)	z0 (Å)	Fx (meV/Å)	Fy (meV/Å)	Fz (meV/Å)	work (meV)
C1	-3.602	-0.674	-0.310	-3.602	-0.674	-0.310	-6097	1283	353	0
C2	-2.399	-0.558	-0.618	-2.283	-0.723	-0.537	7901	-7153	3093	1174
C3	-1.589	0.282	-1.326	-1.589	0.282	-1.326	139	3100	-2067	0
C4	-0.268	0.326	-1.569	-0.268	0.326	-1.569	-38	-324	187	0
C5	0.684	-0.720	-1.071	0.684	-0.720	-1.071	33	-111	84	0
O6	1.345	-1.360	-1.866	1.345	-1.360	-1.866	-39	51	-9	0
C7	0.872	-0.924	0.401	0.872	-0.924	0.401	3	24	-6	0
C8	0.338	-0.044	1.342	0.338	-0.044	1.342	9	-19	-2	0
C9	0.568	-0.245	2.696	0.568	-0.245	2.696	1	-2	-24	0
C10	1.330	-1.338	3.109	1.330	-1.338	3.109	2	-6	0	0
C11	1.563	-1.554	4.508	1.563	-1.554	4.508	-4	3	-1	0
N12	1.749	-1.728	5.638	1.749	-1.728	5.638	3	-2	12	0
C13	1.868	-2.224	2.171	1.868	-2.224	2.171	-20	17	-39	0
C14	1.641	-2.010	0.822	1.641	-2.010	0.822	23	-13	6	0
C15	0.388	1.352	-2.418	0.388	1.352	-2.418	-98	14	1	0
C16	0.984	2.578	-1.765	0.984	2.578	-1.765	-11	3	-1	0
C17	-0.227	2.697	-2.648	-0.227	2.697	-2.648	-1	19	14	0
H18	-4.208	0.128	-0.709	-4.208	0.128	-0.709	-808	33	127	0
H19	-4.100	-1.435	0.272	-4.100	-1.435	0.272	372	-40	-40	0
H20	-1.708	-1.545	-0.129	-1.708	-1.545	-0.129	-1713	2595	-1295	0
H21	-2.215	1.042	-1.781	-2.215	1.042	-1.781	340	563	-435	0
H22	-0.259	0.795	1.016	-0.259	0.795	1.016	-11	12	4	0
H23	0.160	0.433	3.431	0.160	0.433	3.431	-3	10	13	0
H24	2.457	-3.065	2.507	2.457	-3.065	2.507	6	-10	5	0
H25	2.055	-2.672	0.075	2.055	-2.672	0.075	-10	7	12	0
H26	0.969	0.936	-3.229	0.969	0.936	-3.229	4	-30	9	0
H27	0.831	2.694	-0.702	0.831	2.694	-0.702	2	7	5	0
H28	1.931	2.938	-2.136	1.931	2.938	-2.136	8	-12	7	0
H29	-0.103	3.140	-3.623	-0.103	3.140	-3.623	5	-4	-6	0
H30	-1.167	2.918	-2.166	-1.167	2.918	-2.166	4	-15	-5	0

Sum of the work: 1174 meV. Energy above the relaxed shape: 1309 meV